Reaction enthalpies from bond strengths (calculated, isolated molecules, 298.15 K, bond dissociation enthalpies in kcal/mol, machine-learned potential, ±0.5 kcal/mol)

O=CCC=CC(F)F + methane, C → CC=CC(F)F + acetaldehyde, CC=O: ΔH 0.6 kcal/mol
  broken: C-C in O=CCC=CC(F)F 94.4, C-H in methane, C 104.7
  formed: C-C in CC=CC(F)F 103.2, C-H in acetaldehyde, CC=O 95.3

O=CCC=CCCl + hydrogen peroxide, OO → O=CCC=CC(O)Cl + water, O: ΔH -66.2 kcal/mol
  broken: C-H in O=CCC=CCCl 84.5, O-O in hydrogen peroxide, OO 50.1
  formed: C-O in O=CCC=CC(O)Cl 82.2, H-O in water, O 118.6

C#CC(O)C=CC#CC + hydrogen peroxide, OO → CC#CC=CO + C#CC(O)O: ΔH -62.4 kcal/mol
  broken: C-C in C#CC(O)C=CC#CC 87.2, O-O in hydrogen peroxide, OO 50.1
  formed: C-O in CC#CC=CO 114.9, C-O in C#CC(O)O 84.8